Conformers, calculated (gas phase, atoms numbered as in the SMILES, hydrogens last, from a machine-learned potential, ±0.1 kcal/mol)

NC[C@@H]1CCCC[C@@H]1CN:

conformer,shape,ΔE (kcal/mol)
1,H11-N1-C2-C3 180°; N1-C2-C3-C4 -58°; C7-C8-C9-N10 -177°; C8-C9-N10-H27 -180°; C2 on C3 axial; C9 on C8 equatorial,0.00
2,H11-N1-C2-C3 175°; N1-C2-C3-C4 -67°; C7-C8-C9-N10 59°; C8-C9-N10-H27 -73°; C2 on C3 equatorial; C9 on C8 axial,0.39
3,H11-N1-C2-C3 -54°; N1-C2-C3-C4 -57°; C7-C8-C9-N10 68°; C8-C9-N10-H27 -64°; C2 on C3 axial; C9 on C8 equatorial,0.76
4,H11-N1-C2-C3 172°; N1-C2-C3-C4 -146°; C7-C8-C9-N10 65°; C8-C9-N10-H27 -174°; C2 on C3 axial; C9 on C8 equatorial,1.77
5,H11-N1-C2-C3 173°; N1-C2-C3-C4 -144°; C7-C8-C9-N10 65°; C8-C9-N10-H27 57°; C2 on C3 axial; C9 on C8 equatorial,1.86

NC[C@@H]1CCCC[C@H]1CN:

conformer,shape,ΔE (kcal/mol)
1,H11-N1-C2-C3 73°; N1-C2-C3-C4 -150°; C7-C8-C9-N10 68°; C8-C9-N10-H27 87°; C2 on C3 equatorial; C9 on C8 equatorial,0.00
2,H11-N1-C2-C3 175°; N1-C2-C3-C4 70°; C7-C8-C9-N10 70°; C8-C9-N10-H27 -68°; C2 on C3 equatorial; C9 on C8 equatorial,0.08
3,H11-N1-C2-C3 -69°; N1-C2-C3-C4 68°; C7-C8-C9-N10 67°; C8-C9-N10-H27 74°; C2 on C3 equatorial; C9 on C8 equatorial,0.70
4,H11-N1-C2-C3 -169°; N1-C2-C3-C4 -57°; C7-C8-C9-N10 -57°; C8-C9-N10-H27 -169°; C2 on C3 equatorial; C9 on C8 equatorial,0.87
5,H11-N1-C2-C3 -56°; N1-C2-C3-C4 -58°; C7-C8-C9-N10 69°; C8-C9-N10-H27 -168°; C2 on C3 equatorial; C9 on C8 equatorial,0.96

O=C1OC[C@@H](Br)[C@@H]1S:

conformer,shape,ΔE (kcal/mol)
1,C5-C7-S8-H13 -158°,0.00
2,C5-C7-S8-H13 -144°,0.39
3,C5-C7-S8-H13 68°,1.18

O=C1OC[C@@H](Br)[C@H]1S:

conformer,shape,ΔE (kcal/mol)
1,C5-C7-S8-H13 158°,0.00
2,C5-C7-S8-H13 71°,1.06
3,C5-C7-S8-H13 -57°,1.16
4,C5-C7-S8-H13 152°,1.38
5,C5-C7-S8-H13 66°,2.20

C/N=C(\CCC(=O)O)S(C)(=O)=O:

conformer,shape,ΔE (kcal/mol)
1,N2-C3-C4-C5 -124°; C3-C4-C5-C6 62°; C4-C5-C6-O7 7°; C5-C6-O8-H20 180°; N2-C3-S9-C10 -14°,0.00
2,N2-C3-C4-C5 84°; C3-C4-C5-C6 -177°; C4-C5-C6-O7 4°; C5-C6-O8-H20 180°; N2-C3-S9-C10 -3°,0.92
3,N2-C3-C4-C5 110°; C3-C4-C5-C6 -57°; C4-C5-C6-O7 -82°; C5-C6-O8-H20 -5°; N2-C3-S9-C10 16°; hydrogen bond O8-H···O11 1.87 Å,1.10
4,N2-C3-C4-C5 175°; C3-C4-C5-C6 -179°; C4-C5-C6-O7 -1°; C5-C6-O8-H20 180°; N2-C3-S9-C10 1°,2.14

O=CN(CCCO)CCC(=O)O:

conformer,shape,ΔE (kcal/mol)
1,O1-C2-N3-C4 2°; C2-N3-C4-C5 92°; N3-C4-C5-C6 -62°; C4-C5-C6-O7 -58°; C5-C6-O7-H20 80°; hydrogen bond O7-H···O1 1.94 Å,0.00
2,O1-C2-N3-C4 179°; C2-N3-C4-C5 -38°; N3-C4-C5-C6 -52°; C4-C5-C6-O7 -52°; C5-C6-O7-H20 124°; hydrogen bond O7-H···O11 1.92 Å,1.26
3,O1-C2-N3-C4 1°; C2-N3-C4-C5 95°; N3-C4-C5-C6 -83°; C4-C5-C6-O7 66°; C5-C6-O7-H20 -78°; hydrogen bond O7-H···O1 1.93 Å,2.16
4,O1-C2-N3-C4 -178°; C2-N3-C4-C5 -92°; N3-C4-C5-C6 -59°; C4-C5-C6-O7 -59°; C5-C6-O7-H20 -179°,3.05
5,O1-C2-N3-C4 -179°; C2-N3-C4-C5 113°; N3-C4-C5-C6 -64°; C4-C5-C6-O7 177°; C5-C6-O7-H20 -177°,3.88